Computed bond dissociation enthalpies (gas phase, 298.15 K, some bonds left out, from a machine-learned potential, ±0.02 eV)

**C#CCC(N)(O)S(C)=O**

| bond | radicals formed | bond dissociation enthalpy (eV) |
| --- | --- | --- |
| C-H | [C]#CCC(N)(O)S(C)=O + hydrogen atom ([H]) | 5.783 |
| C-C | [C]#C + [CH2]C(N)(O)S(C)=O | 5.354 |
| C-H | C#CCC(N)(O)S([CH2])=O + hydrogen atom ([H]) | 4.388 |
| C-O | C#CC[C](N)S(C)=O + hydroxyl radical ([OH]) | 4.083 |
| C-H | C#C[CH]C(N)(O)S(C)=O + hydrogen atom ([H]) | 3.921 |
| C-N | C#CC[C](O)S(C)=O + amino radical ([NH2]) | 3.772 |
| C-C | C#C[CH2] + CS(=O)[C](N)O | 3.204 |
| C-S | C#CCC(N)(O)[S]=O + methyl radical ([CH3]) | 2.454 |
| C-S | C#CC[C](N)O + C[S]=O | 2.257 |

**C=C(C)C(N)(O)CC#N**

| bond | radicals formed | bond dissociation enthalpy (eV) |
| --- | --- | --- |
| C-C | [CH2]C(N)(O)C(=C)C + [C]#N | 5.307 |
| C-H | [CH]=C(C)C(N)(O)CC#N + hydrogen atom ([H]) | 4.857 |
| O-H | C=C(C)C(N)([O])CC#N + hydrogen atom ([H]) | 4.603 |
| N-H | C=C(C)C([NH])(O)CC#N + hydrogen atom ([H]) | 4.509 |
| C-C | C=[C]C(N)(O)CC#N + methyl radical ([CH3]) | 4.396 |
| C-H | C=C(C)C(N)(O)[CH]C#N + hydrogen atom ([H]) | 4.133 |
| C-C | C=[C]C + N#CC[C](N)O | 4.073 |
| C-H | [CH2]C(=C)C(N)(O)CC#N + hydrogen atom ([H]) | 3.870 |
| C-O | C=C(C)[C](N)CC#N + hydroxyl radical ([OH]) | 3.558 |
| C-N | C=C(C)[C](O)CC#N + amino radical ([NH2]) | 3.336 |
| C-C | C=C(C)[C](N)O + [CH2]C#N | 2.856 |